# Computed geometry and vibrations (isolated molecules, Å, at the energy minimum)

## C/C=C\C(=O)Cc1cccs1, C9H10OS

Frequencies (harmonic, cm-1): 27, 29, 45, 72, 87, 213, 247, 280, 305, 390, 433, 498, 547, 580, 631, 690, 702, 712, 759, 787, 844, 852, 873, 914, 940, 954, 1005, 1059, 1071, 1094, 1116, 1122, 1182, 1228, 1275, 1286, 1304, 1395, 1406, 1455, 1466, 1481, 1485, 1496, 1578, 1678, 1744, 3039, 3047, 3096, 3115, 3140, 3177, 3181, 3206, 3224, 3256
Zero-point energy: 4.514 eV
Entropy at 298.15 K (vibrations below 60 cm^-1 counted as 60): 447.0 J/(mol K)
Rotational constants (GHz): 2.064, 0.515, 0.491

21
C9H10OS
C 0.848 0.576 -0.813
C -3.212 0.170 1.411
H -4.185 0.627 1.330
H -2.894 -0.481 -0.685
O 2.072 -1.307 -0.011
H -2.795 0.460 3.551
S -1.008 -0.697 2.363
H 3.835 1.589 -0.594
C 3.290 1.047 -1.369
H 3.491 -0.010 -1.242
C 1.005 -0.807 -0.311
C 1.835 1.361 -1.270
C -2.516 -0.430 0.325
C -1.303 -0.949 0.686
H 1.542 2.347 -1.617
H -0.166 0.956 -0.828
H 3.677 1.392 -2.328
H -0.011 -2.599 0.189
H -0.715 -1.730 -1.182
C -2.509 0.098 2.579
C -0.284 -1.614 -0.185

## C=Cc1[nH]nc(OCF)c1[N+](=O)[O-], C6H6FN3O3

Frequencies (harmonic, cm-1): 40, 47, 66, 89, 137, 173, 186, 239, 298, 323, 384, 399, 432, 520, 561, 600, 656, 699, 712, 741, 773, 793, 848, 944, 1016, 1025, 1066, 1080, 1134, 1172, 1190, 1235, 1313, 1318, 1334, 1403, 1428, 1450, 1478, 1518, 1524, 1559, 1571, 1620, 1691, 3099, 3153, 3179, 3228, 3253, 3678
Zero-point energy: 3.619 eV
Entropy at 298.15 K (vibrations below 60 cm^-1 counted as 60): 455.8 J/(mol K)
Rotational constants (GHz): 1.229, 0.595, 0.418

19
C6H6FN3O3
H -3.521 0.495 -0.406
C 1.069 -0.236 -0.430
C -2.104 0.744 1.155
N 0.772 -0.372 2.099
N 0.348 0.123 -1.472
F 2.342 -1.931 -2.411
H -4.179 1.063 1.219
C 2.835 -0.801 -1.823
O 2.331 -0.679 -0.527
C -3.328 0.776 0.621
C -0.913 0.394 0.395
N -0.840 0.498 -0.942
H 2.551 0.049 -2.438
C 0.338 -0.084 0.772
H -1.945 0.967 2.199
O 1.929 -0.730 2.250
H -1.544 0.869 -1.554
O -0.047 -0.235 3.006
H 3.908 -0.910 -1.711

## CC(=O)COC(=O)c1cnncn1, C7H7N3O3

Frequencies (harmonic, cm-1): 31, 36, 48, 92, 114, 149, 160, 276, 300, 335, 357, 422, 439, 456, 500, 627, 664, 739, 751, 819, 823, 840, 912, 948, 969, 990, 996, 1060, 1075, 1104, 1125, 1179, 1220, 1266, 1303, 1323, 1369, 1395, 1409, 1464, 1474, 1478, 1487, 1569, 1601, 1784, 1805, 3046, 3070, 3116, 3133, 3169, 3212, 3224
Zero-point energy: 3.921 eV
Entropy at 298.15 K (vibrations below 60 cm^-1 counted as 60): 458.2 J/(mol K)
Rotational constants (GHz): 2.435, 0.400, 0.383

20
C7H7N3O3
H 1.202 -2.459 -0.417
N -3.152 2.681 -0.251
H 1.740 -1.027 -1.321
N -2.613 -0.032 -0.158
C 2.036 -0.900 0.802
H -1.140 2.937 -0.600
C -1.650 0.846 -0.375
C 1.248 -1.372 -0.411
H 3.620 -2.335 0.587
H 4.004 -0.715 0.022
N -4.133 1.805 -0.034
C 3.491 -1.275 0.804
H -4.650 -0.161 0.178
O 1.508 -0.269 1.683
O -0.097 -0.926 -0.361
C -3.824 0.513 0.001
C -0.240 0.381 -0.578
C -1.922 2.214 -0.423
O 0.643 1.127 -0.915
H 3.929 -1.034 1.767

## O=S(=O)(c1ccno1)c1c(Cl)cccc1Br, C9H5BrClNO3S

Frequencies (harmonic, cm-1): 15, 41, 43, 77, 140, 169, 178, 187, 204, 245, 258, 309, 346, 356, 390, 430, 472, 517, 534, 572, 627, 632, 677, 726, 747, 774, 798, 825, 911, 914, 921, 930, 979, 1002, 1035, 1060, 1102, 1149, 1172, 1175, 1211, 1220, 1238, 1280, 1358, 1411, 1425, 1462, 1481, 1599, 1604, 1614, 3202, 3220, 3225, 3258, 3295
Zero-point energy: 3.517 eV
Entropy at 298.15 K (vibrations below 60 cm^-1 counted as 60): 506.4 J/(mol K)
Rotational constants (GHz): 0.512, 0.293, 0.233

21
C9H5BrClNO3S
C -0.434 2.925 1.021
H -0.976 -4.711 -0.515
C 0.528 0.869 0.156
C -0.248 1.053 -1.005
C 0.423 1.837 1.169
Cl -0.203 -0.050 -2.331
C -1.104 2.135 -1.144
C 0.536 -3.039 -0.611
H -1.683 2.231 -2.049
C -0.627 -3.742 -0.202
Br 1.402 1.845 2.780
C 0.448 -1.894 0.104
H -1.858 3.916 -0.228
O 2.429 -0.606 -0.892
C -1.196 3.069 -0.125
N -1.336 -3.070 0.669
O 2.146 -0.660 1.566
H 1.295 -3.316 -1.318
O -0.645 -1.880 0.878
H -0.488 3.653 1.815
S 1.591 -0.563 0.260

## COC(=O)c1ncc(C(F)F)[nH]1, C6H6F2N2O2

Frequencies (harmonic, cm-1): 30, 55, 97, 108, 136, 155, 187, 237, 326, 360, 421, 450, 516, 591, 629, 672, 707, 802, 808, 827, 874, 972, 1033, 1040, 1083, 1115, 1166, 1185, 1198, 1226, 1284, 1322, 1369, 1393, 1462, 1474, 1486, 1498, 1506, 1543, 1621, 1770, 3070, 3123, 3154, 3191, 3258, 3640
Zero-point energy: 3.482 eV
Entropy at 298.15 K (vibrations below 60 cm^-1 counted as 60): 440.8 J/(mol K)
Rotational constants (GHz): 2.502, 0.443, 0.404

18
C6H6F2N2O2
H -2.857 2.677 2.360
C -1.794 2.490 2.282
H 1.789 -0.084 0.085
F 2.674 -2.641 -0.950
H -1.263 3.386 1.974
O -1.661 1.469 1.283
C -0.411 1.103 1.044
F 2.641 -1.263 -2.632
C 0.743 -1.371 -1.268
H -1.150 -2.096 -2.132
C -0.305 0.049 0.018
C 1.860 -2.104 -1.899
N 0.926 -0.407 -0.320
O 0.569 1.558 1.588
H -1.391 2.141 3.228
C -0.615 -1.449 -1.459
H 1.509 -2.901 -2.550
N -1.264 -0.557 -0.652

## C1CC[C@H]2NCCCSC[C@H]2NC1, C10H20N2S

Frequencies (harmonic, cm-1): 68, 100, 129, 164, 187, 211, 270, 275, 302, 313, 331, 356, 382, 398, 446, 507, 522, 544, 640, 661, 698, 760, 769, 789, 802, 831, 879, 893, 907, 917, 938, 961, 999, 1010, 1044, 1062, 1080, 1101, 1104, 1121, 1159, 1173, 1189, 1205, 1206, 1222, 1244, 1254, 1277, 1288, 1299, 1315, 1323, 1335, 1356, 1364, 1372, 1386, 1389, 1398, 1401, 1413, 1415, 1443, 1454, 1480, 1493, 1494, 1496, 1498, 1502, 1508, 1511, 2940, 2948, 2962, 3021, 3024, 3026, 3035, 3044, 3051, 3053, 3055, 3069, 3072, 3075, 3078, 3085, 3106, 3118, 3530, 3550
Zero-point energy: 8.194 eV
Entropy at 298.15 K (vibrations below 60 cm^-1 counted as 60): 451.8 J/(mol K)
Rotational constants (GHz): 1.222, 0.494, 0.397

33
C10H20N2S
H -2.596 -2.451 0.037
H 2.179 -0.234 0.672
C -2.579 -1.995 -0.953
C -1.318 -2.383 -1.724
C 0.290 -0.201 -0.327
C 1.784 0.128 -0.281
H 1.484 2.107 -1.122
H -1.127 -1.629 -2.488
C 2.136 2.337 0.934
H 0.797 -2.670 -1.484
C -0.089 -2.584 -0.839
C 2.148 1.609 -0.410
H -0.191 -3.533 -0.310
S -2.912 -0.218 -0.772
H 0.716 -1.802 0.865
H -0.039 -0.168 -1.367
H -2.576 1.079 1.144
C 0.766 2.497 1.574
H 2.783 1.788 1.623
C -0.576 0.825 0.417
H 2.569 3.333 0.813
H -1.925 -0.554 1.377
N 0.027 -1.548 0.172
H 0.187 3.234 0.996
C -1.976 0.288 0.690
H 3.154 1.688 -0.826
H 0.893 2.902 2.579
H -0.684 1.702 -0.237
N 0.038 1.235 1.682
H -0.684 1.336 2.383
H -1.498 -3.319 -2.257
H 2.277 -0.450 -1.066
H -3.459 -2.345 -1.493